Heart of single atoms of B and N, B10N10, calculated

Start (Å):
N (0.07, 1.48, -0.04); B (0.66, 2.76, -0.03); N (1.83, 3.44, 0.05); B (3.33, 3.30, -0.04); N (4.29, 2.37, 0.05); B (4.56, 1.12, -0.04); N (4.25, -0.25, -0.01); B (3.35, -1.33, 0.09); N (2.35, -2.25, 0.00); B (1.30, -3.37, -0.05); N (0.33, -4.29, -0.05); B (-1.21, -3.35, 0.06); N (-2.22, -2.30, 0.04); B (-3.38, -1.26, 0.07); N (-4.13, -0.29, -0.03); B (-4.66, 1.24, 0.02); N (-4.32, 2.45, 0.04); B (-3.25, 3.32, -0.02); N (-1.92, 3.42, 0.00); B (-0.57, 2.72, 0.11)

Relaxed: B10N10
Energy released: 19.1 eV, ±2%

Relaxed positions (Å):
N -0.04 4.70 0.01
B 1.21 4.30 -0.01
N 2.47 3.93 -0.04
B 3.25 2.87 -0.06
N 4.04 1.83 -0.07
B 4.06 0.52 -0.06
N 4.09 -0.80 -0.06
B 3.33 -1.87 -0.04
N 2.59 -2.95 -0.03
B 1.34 -3.37 -0.01
N 0.11 -3.80 0.00
B -1.15 -3.41 0.02
N -2.40 -3.04 0.04
B -3.18 -1.98 0.06
N -3.98 -0.94 0.08
B -3.99 0.38 0.09
N -4.03 1.69 0.09
B -3.27 2.76 0.08
N -2.52 3.84 0.07
B -1.28 4.26 0.04


Spiral of single atoms of Mg and O, Mg14O15

Start (Å):
O (-0.44, 1.10, 0.01); Mg (-2.10, -0.01, -0.01); O (-1.51, -2.02, -0.11); Mg (0.23, -2.92, -0.02); O (2.15, -2.60, -0.05); Mg (3.61, -1.15, 0.02); O (3.98, 0.84, 0.01); Mg (3.38, 2.79, 0.03); O (1.98, 4.23, 0.02); Mg (0.10, 4.74, 0.02); O (-1.91, 4.81, 0.04); Mg (-3.73, 3.78, 0.10); O (-5.08, 2.30, 0.05); Mg (-5.80, 0.42, 0.04); O (-5.80, -1.61, -0.04); Mg (-5.31, -3.52, -0.09); O (-3.98, -5.18, -0.04); Mg (-2.28, -6.07, -0.08); O (-0.35, -6.81, 0.09); Mg (1.71, -6.86, -0.15); O (3.64, -6.28, -0.04); Mg (5.37, -5.02, 0.07); O (6.76, -3.57, 0.04); Mg (7.51, -1.65, -0.01); O (7.91, 0.36, 0.01); Mg (7.70, 2.24, -0.04); O (6.95, 4.29, 0.03); Mg (5.81, 6.00, 0.00); O (4.41, 7.37, 0.04)

Relaxed: Mg14O15
Energy released: 2393 kJ/mol, ±2%

Relaxed positions (Å):
O (-0.62, 1.69, 0.04); Mg (-1.76, 0.14, 0.03); O (-1.72, -1.72, -0.01); Mg (-0.17, -2.80, -0.02); O (1.72, -2.64, -0.01); Mg (3.28, -1.65, -0.00); O (4.02, 0.08, 0.00); Mg (3.78, 1.90, -0.00); O (2.49, 3.28, 0.01); Mg (0.67, 3.07, 0.04); O (-0.96, 4.16, 0.09); Mg (-2.23, 2.76, 0.10); O (-3.39, 1.32, 0.08); Mg (-4.81, 0.17, 0.04); O (-4.96, -1.58, -0.04); Mg (-3.49, -2.72, -0.05); O (-3.33, -4.56, -0.08); Mg (-1.76, -5.38, -0.07); O (-0.06, -4.75, -0.04); Mg (1.83, -4.60, -0.03); O (3.48, -5.43, -0.04); Mg (4.84, -4.28, -0.03); O (5.07, -2.47, -0.01); Mg (5.81, -0.71, -0.01); O (7.24, 0.44, -0.02); Mg (6.79, 2.17, -0.02); O (5.25, 3.16, -0.01); Mg (3.94, 4.55, -0.00); O (3.97, 6.43, -0.01)


Table of single atoms of O, O22

Start (Å):
O -2.92 -1.91 0.03
O -1.60 -1.95 -0.03
O -0.08 -1.97 0.06
O 1.30 -1.94 0.09
O 2.60 -1.94 0.24
O 2.88 -0.82 -0.08
O 2.89 0.54 -0.05
O 2.85 2.05 -0.03
O 1.54 2.01 0.00
O -0.02 1.98 -0.05
O -1.26 1.97 -0.04
O -2.57 1.90 0.00
O -2.85 0.88 0.06
O -2.88 -0.50 -0.04
O -2.99 -1.98 -1.43
O -2.91 -1.89 -2.85
O -2.83 1.97 -1.42
O -2.94 1.85 -2.93
O 2.93 -1.94 -1.45
O 2.91 -1.97 -2.88
O 2.98 2.02 -1.45
O 2.91 1.90 -2.94

Relaxed: O3, 9 O2 (oxygen) and O
Energy released: 1191 kcal/mol, ±2%

Relaxed positions (Å):
O (-2.46, -2.06, -0.13); O (-1.55, -2.44, 0.67); O (0.97, -1.75, -1.34); O (1.30, -2.88, -1.05); O (4.34, -2.56, -0.18); O (4.13, -1.38, -0.34); O (1.97, -0.30, 1.39); O (2.45, 3.14, 1.22); O (1.26, 2.97, 1.12); O (-0.56, 0.50, -0.01); O (-1.23, 1.51, 0.01); O (-3.92, 2.77, 1.02); O (-4.32, 1.66, 1.28); O (-3.19, -1.08, 0.24); O (-1.62, -0.76, -2.83); O (-0.99, 0.17, -3.26); O (-3.82, 1.29, -1.91); O (-3.31, 2.31, -2.33); O (3.51, -2.02, -3.38); O (2.83, -1.17, -3.90); O (2.49, 1.06, -1.31); O (1.65, 1.27, -2.16)